## Electron affinities of radicals, computed (gas phase, 298.15 K, ±2 kJ/mol)

| radical | anion | electron affinity (kJ/mol) |
| --- | --- | --- |
| COCC(C[NH])CO | COCC(C[NH-])CO | 150.8 |
| O=C1C[C](O)C(=O)N1 | O=C1C[C-](O)C(=O)N1 | 156.2 |
| [CH2]C(=O)NCNC(=O)C(N)C(N)=O | [CH2-]C(=O)NCNC(=O)C(N)C(N)=O | 198.0 |
| CC(=O)NCNC(=O)C([NH])C(N)=O | CC(=O)NCNC(=O)C([NH-])C(N)=O | 198.1 |
| CC(=O)NCNC(=O)[C](N)C(N)=O | CC(=O)NCNC(=O)[C-](N)C(N)=O | 202.0 |
| COCC(CN)C[O] | COCC(CN)C[O-] | 211.0 |
| C=CCCc1cccc(C[O])c1 | C=CCCc1cccc(C[O-])c1 | 211.8 |
| [CH2]C(=O)OC=CC[SiH3] | [CH2-]C(=O)OC=CC[SiH3] | 211.9 |
| C#C[CH]C(=O)OCCl | C#C[CH-]C(=O)OCCl | 231.1 |
| O=C1[CH]C(O)C(=O)N1 | O=C1[CH-]C(O)C(=O)N1 | 237.5 |
| [CH2]C(=O)Nc1ccnc(C(=O)O)c1 | [CH2-]C(=O)Nc1ccnc(C(=O)O)c1 | 250.0 |
| [CH2]C(=O)c1ccnc(C=O)c1 | [CH2-]C(=O)c1ccnc(C=O)c1 | 250.1 |
| [O]C1CC(=O)NC1=O | O=C1CC([O-])C(=O)N1 | 273.1 |
| CC(=O)[N]CNC(=O)C(N)C(N)=O | CC(=O)[N-]CNC(=O)C(N)C(N)=O | 312.2 |
| [C]#CC(=C)COC=CCCl | [C-]#CC(=C)COC=CCCl | 330.1 |
| [C]#CCC(=O)OCCl | [C-]#CCC(=O)OCCl | 331.9 |
| CC(=O)NCNC(=O)C(N)C([NH])=O | CC(=O)NCNC(=O)C(N)C([NH-])=O | 347.5 |
| CC(=O)Nc1ccnc(C([O])=O)c1 | CC(=O)Nc1ccnc(C(=O)[O-])c1 | 352.4 |
| CC(=O)[N]c1ccnc(C(=O)O)c1 | CC(=O)[N-]c1ccnc(C(=O)O)c1 | 353.9 |
| CSc1nc(C([O])=O)cs1 | CSc1nc(C(=O)[O-])cs1 | 356.9 |
| CC(=O)NC[N]C(=O)C(N)C(N)=O | CC(=O)NC[N-]C(=O)C(N)C(N)=O | 368.8 |